Relaxed molecules, computed positions (Å). Atoms in the order of the SMILES, hydrogens last

## CSCC(=O)OC(=O)Cc1ccco1

Angles: C1–S2–C3 99°, S2–C3–C4 113°, C3–C4–O5 124°, C3–C4–O6 117°, O5–C4–O6 118°, C4–O6–C7 121°, O6–C7–O8 124°, O6–C7–C9 109°, O8–C7–C9 127°, C7–C9–C10 113°, C9–C10–C11 133°, C9–C10–O14 116°, C11–C10–O14 110°, C10–C11–C12 106°, C11–C12–C13 106°, C12–C13–O14 111°, C10–O14–C13 107°

Positions:
C1 -1.190 3.463 1.092
S2 0.340 2.510 1.105
C3 0.822 2.744 -0.616
C4 -0.208 2.220 -1.588
O5 -0.684 2.865 -2.470
O6 -0.725 0.957 -1.344
C7 0.074 -0.041 -0.839
O8 1.260 -0.064 -0.964
C9 -0.789 -1.076 -0.164
C10 -0.058 -2.318 0.169
C11 0.416 -2.837 1.327
C12 1.060 -4.069 0.980
C13 0.925 -4.196 -0.361
O14 0.241 -3.137 -0.875
H15 -0.997 4.493 0.803
H16 -1.580 3.443 2.106
H17 -1.922 3.019 0.419
H18 0.960 3.798 -0.843
H19 1.760 2.211 -0.749
H20 -1.647 -1.274 -0.806
H21 -1.171 -0.613 0.747
H22 0.326 -2.395 2.303
H23 1.555 -4.760 1.638
H24 1.234 -4.941 -1.068

## O=CCCc1cccs1

Angles: O1–C2–C3 124°, C2–C3–C4 114°, C3–C4–C5 112°, C4–C5–C6 129°, C4–C5–S9 121°, C6–C5–S9 111°, C5–C6–C7 113°, C6–C7–C8 113°, C7–C8–S9 111°, C5–S9–C8 92°

Positions:
O1 -1.815 -1.310 -1.355
C2 -1.822 -0.135 -1.631
C3 -0.588 0.716 -1.755
C4 0.681 0.032 -1.252
C5 0.751 -0.016 0.245
C6 0.254 -0.963 1.095
C7 0.459 -0.643 2.467
C8 1.106 0.547 2.635
S9 1.472 1.276 1.129
H10 -2.776 0.382 -1.839
H11 -0.767 1.656 -1.228
H12 -0.501 0.977 -2.815
H13 1.549 0.558 -1.645
H14 0.711 -0.986 -1.638
H15 -0.251 -1.849 0.742
H16 0.142 -1.267 3.288
H17 1.394 1.026 3.554

## C[S@@](=O)[SiH2]CCO

Angles: C1–S2–O3 107°, C1–S2–Si4 98°, O3–S2–Si4 105°, S2–Si4–C5 114°, Si4–C5–C6 116°, C5–C6–O7 112°

Positions:
C1 -0.278 2.164 -0.721
S2 1.329 1.346 -0.666
O3 1.733 1.253 0.792
Si4 0.675 -0.690 -1.218
C5 -0.640 -1.383 -0.094
C6 -0.360 -1.280 1.409
O7 -0.448 0.045 1.875
H8 -0.954 1.688 -0.014
H9 -0.660 2.110 -1.741
H10 -0.108 3.201 -0.444
H11 0.227 -0.590 -2.623
H12 1.936 -1.446 -1.129
H13 -0.742 -2.437 -0.381
H14 -1.599 -0.907 -0.309
H15 -1.116 -1.852 1.946
H16 0.614 -1.719 1.646
H17 0.391 0.500 1.669

## COC(=O)Cc1cccc(C=[N+]=[N-])c1

Angles: C1–O2–C3 114°, O2–C3–O4 124°, O2–C3–C5 111°, O4–C3–C5 125°, C3–C5–C6 110°, C5–C6–C7 121°, C5–C6–C14 120°, C7–C6–C14 120°, C6–C7–C8 120°, C7–C8–C9 121°, C8–C9–C10 120°, C9–C10–C11 122°, C9–C10–C14 119°, C11–C10–C14 119°, C10–C11–N12 120°, C11–N12–N13 177°, C6–C14–C10 121°

Positions:
C1 3.718 0.352 -1.457
O2 2.838 0.896 -0.467
C3 2.349 -0.006 0.397
O4 2.640 -1.175 0.380
C5 1.361 0.624 1.346
C6 -0.029 0.539 0.763
C7 -0.618 1.651 0.167
C8 -1.888 1.546 -0.391
C9 -2.576 0.342 -0.361
C10 -1.993 -0.785 0.231
C11 -2.669 -2.068 0.292
N12 -3.865 -2.199 -0.200
N13 -4.913 -2.265 -0.642
C14 -0.715 -0.670 0.788
H15 4.017 1.191 -2.074
H16 4.584 -0.105 -0.983
H17 3.201 -0.398 -2.049
H18 1.414 0.077 2.285
H19 1.633 1.663 1.517
H20 -0.086 2.592 0.139
H21 -2.347 2.409 -0.851
H22 -3.564 0.278 -0.796
H23 -2.241 -2.955 0.726
H24 -0.248 -1.537 1.239